Calculated bonds broken and formed (isolated molecules, 298.15 K, bond dissociation enthalpies in kJ/mol, ±2 kJ/mol)

C[SiH2]c1ccncc1 + BrBr → C[SiH2]Br + Brc1ccncc1
Broken: Si-C in C[SiH2]c1ccncc1 413.4, Br-Br in BrBr 192.5
Formed: Si-Br in C[SiH2]Br 403.3, C-Br in Brc1ccncc1 339.1
ΔH = 605.9 - 742.4 = -136.5 kJ/mol